Conformers (computed, isolated molecules, atoms numbered as in the SMILES, hydrogens last, ±0.1 kcal/mol)

CP(C)C(=O)[C@H]1CCCCSS1

conformer	shape	ΔE (kcal/mol)
1	C1-P2-C4-O5 133°; P2-C4-C6-C7 -175°	0.00
2	C1-P2-C4-O5 21°; P2-C4-C6-C7 171°	1.13
3	C1-P2-C4-O5 110°; P2-C4-C6-C7 153°	1.16
4	C1-P2-C4-O5 121°; P2-C4-C6-C7 -33°	1.65
5	C1-P2-C4-O5 80°; P2-C4-C6-C7 -76°	2.02

CP(C)C(=O)COc1cnn[nH]1

conformer	shape	ΔE (kcal/mol)
1	C1-P2-C4-O5 -21°; P2-C4-C6-O7 -173°; C4-C6-O7-C8 -83°; C6-O7-C8-C9 -107°; hydrogen bond N12-H···O5 2.12 Å	0.00
2	C1-P2-C4-O5 -120°; P2-C4-C6-O7 -41°; C4-C6-O7-C8 -75°; C6-O7-C8-C9 5°	0.24
3	C1-P2-C4-O5 -129°; P2-C4-C6-O7 -98°; C4-C6-O7-C8 -88°; C6-O7-C8-C9 -148°; hydrogen bond N12-H···O5 2.02 Å	1.06

CP(C)C(=O)NS(=O)(=O)c1ccccc1

conformer	shape	ΔE (kcal/mol)
1	C1-P2-C4-O5 -3°; P2-C4-N6-S7 20°; C4-N6-S7-O8 -45°; N6-S7-C10-C11 84°	0.00
2	C1-P2-C4-O5 -104°; P2-C4-N6-S7 19°; C4-N6-S7-O8 -46°; N6-S7-C10-C11 -100°	0.01
3	C1-P2-C4-O5 -4°; P2-C4-N6-S7 174°; C4-N6-S7-O8 -179°; N6-S7-C10-C11 -89°	0.13
4	C1-P2-C4-O5 16°; P2-C4-N6-S7 -172°; C4-N6-S7-O8 50°; N6-S7-C10-C11 -90°	0.20
5	C1-P2-C4-O5 -95°; P2-C4-N6-S7 -176°; C4-N6-S7-O8 -54°; N6-S7-C10-C11 88°	0.59

CP(C)C(=O)c1ccc(CCCO)cc1/C=N/c1nnno1

conformer	shape	ΔE (kcal/mol)
1	C1-P2-C4-O5 -121°; P2-C4-C6-C7 36°; C8-C9-C10-C11 93°; C9-C10-C11-C12 -61°; C10-C11-C12-O13 -55°	0.00
2	C1-P2-C4-O5 -121°; P2-C4-C6-C7 34°; C8-C9-C10-C11 -87°; C9-C10-C11-C12 -62°; C10-C11-C12-O13 -57°	0.60
3	C1-P2-C4-O5 121°; P2-C4-C6-C7 -34°; C8-C9-C10-C11 94°; C9-C10-C11-C12 179°; C10-C11-C12-O13 -62°	0.73
4	C1-P2-C4-O5 121°; P2-C4-C6-C7 -34°; C8-C9-C10-C11 -76°; C9-C10-C11-C12 -66°; C10-C11-C12-O13 -177°	1.67
5	C1-P2-C4-O5 2°; P2-C4-C6-C7 -8°; C8-C9-C10-C11 -99°; C9-C10-C11-C12 60°; C10-C11-C12-O13 56°	2.15

CP(C)C(=O)c1ccc(CCCO)cc1/C=N\c1nnno1

conformer	shape	ΔE (kcal/mol)
1	C1-P2-C4-O5 -118°; P2-C4-C6-C7 20°; C8-C9-C10-C11 85°; C9-C10-C11-C12 59°; C10-C11-C12-O13 54°	0.00
2	C1-P2-C4-O5 111°; P2-C4-C6-C7 -14°; C8-C9-C10-C11 111°; C9-C10-C11-C12 -70°; C10-C11-C12-O13 66°	0.46
3	C1-P2-C4-O5 -13°; P2-C4-C6-C7 19°; C8-C9-C10-C11 -103°; C9-C10-C11-C12 -177°; C10-C11-C12-O13 61°	1.08
4	C1-P2-C4-O5 13°; P2-C4-C6-C7 -20°; C8-C9-C10-C11 -106°; C9-C10-C11-C12 64°; C10-C11-C12-O13 179°	2.33

CP(C)[C@H](Br)[C@H](F)Oc1nnon1

conformer	shape	ΔE (kcal/mol)
1	C1-P2-C4-Br5 -59°; P2-C4-C6-F7 -173°; C4-C6-O8-C9 -168°; C6-O8-C9-N10 11°	0.00
2	C1-P2-C4-Br5 -49°; P2-C4-C6-F7 -47°; C4-C6-O8-C9 -162°; C6-O8-C9-N10 180°	0.05
3	C1-P2-C4-Br5 -56°; P2-C4-C6-F7 58°; C4-C6-O8-C9 -82°; C6-O8-C9-N10 -174°	0.70
4	C1-P2-C4-Br5 -58°; P2-C4-C6-F7 53°; C4-C6-O8-C9 -169°; C6-O8-C9-N10 11°	0.88
5	C1-P2-C4-Br5 -161°; P2-C4-C6-F7 -57°; C4-C6-O8-C9 -164°; C6-O8-C9-N10 3°	0.94